Calculated enthalpies of isomers (isolated molecules, 298.15 K):

**C10H7BrN2O2 (±0.7 kcal/mol)**

{"isomer": "O=[N+]([O-])c1ccc(-c2ccc(Br)[nH]2)cc1", "delta_h_relative_to_the_lowest_isomer_listed_kcal_per_mol": 80.5}
{"isomer": "N#Cc1ccc(CC(=O)O/N=C\\Br)cc1", "delta_h_relative_to_the_lowest_isomer_listed_kcal_per_mol": 58.4}
{"isomer": "N#Cc1ccc(/C=N/OC(=O)CBr)cc1", "delta_h_relative_to_the_lowest_isomer_listed_kcal_per_mol": 57.0}
{"isomer": "O=C(Oc1n[nH]cc1Br)c1ccccc1", "delta_h_relative_to_the_lowest_isomer_listed_kcal_per_mol": 30.1}
{"isomer": "Cc1cc(Br)c2cncnc2c1C(=O)O", "delta_h_relative_to_the_lowest_isomer_listed_kcal_per_mol": 0.0}

**C4H8N2O3 (±0.19 kcal/mol)**

{"isomer": "NC/C=C\\CO[N+](=O)[O-]", "delta_h_relative_to_the_lowest_isomer_listed_kcal_per_mol": 0.7}
{"isomer": "NC/C=C/CO[N+](=O)[O-]", "delta_h_relative_to_the_lowest_isomer_listed_kcal_per_mol": 0.0}

**C6H11NO (±0.18 kcal/mol)**

{"isomer": "COC/C=C\\C=C/N", "delta_h_relative_to_the_lowest_isomer_listed_kcal_per_mol": 1.4}
{"isomer": "COC/C=C\\C=C\\N", "delta_h_relative_to_the_lowest_isomer_listed_kcal_per_mol": 1.3}
{"isomer": "COC/C=C/C=C\\N", "delta_h_relative_to_the_lowest_isomer_listed_kcal_per_mol": 0.5}
{"isomer": "COC/C=C/C=C/N", "delta_h_relative_to_the_lowest_isomer_listed_kcal_per_mol": 0.0}

**C11H11BrN8O3 (±0.3 kcal/mol)**

{"isomer": "O=C(Nc1cnno1)N[C@]1(NC(=O)c2ncncn2)CC[C@H]1Br", "delta_h_relative_to_the_lowest_isomer_listed_kcal_per_mol": 0.0}
{"isomer": "O=C(Nc1cnno1)N[C@]1(NC(=O)c2ncncn2)CC[C@@H]1Br", "delta_h_relative_to_the_lowest_isomer_listed_kcal_per_mol": 0.0}